# Enthalpies of homolysis, computed (gas phase, 298.15 K, machine-learned potential, ±0.5 kcal/mol)

## [SiH3]OCOc1ccccc1

| bond | radicals formed | enthalpy of homolysis (kcal/mol) |
| --- | --- | --- |
| C-O | [CH2]O[SiH3] + phenoxy radical ([O]c1ccccc1) | 70.2 |
| Si-H | [SiH2]OCOc1ccccc1 + hydrogen atom ([H]) | 93.3 |
| C-H | [SiH3]O[CH]Oc1ccccc1 + hydrogen atom ([H]) | 96.6 |
| C-O | [O]CO[SiH3] + phenyl radical ([c]1ccccc1) | 99.5 |
| C-O | [O][SiH3] + [CH2]Oc1ccccc1 | 99.9 |
| O-Si | [SiH3] + [O]COc1ccccc1 | 112.4 |
| C-H | [SiH3]OCOc1c[c]ccc1 + hydrogen atom ([H]) | 112.6 |
| C-H | [SiH3]OCOc1[c]cccc1 + hydrogen atom ([H]) | 113.3 |
| C-H | [SiH3]OCOc1cc[c]cc1 + hydrogen atom ([H]) | 113.7 |

## [SiH3]OCc1ccccc1

| bond | radicals formed | enthalpy of homolysis (kcal/mol) |
| --- | --- | --- |
| C-O | [O][SiH3] + benzyl radical ([CH2]c1ccccc1) | 83.3 |
| C-H | [SiH3]O[CH]c1ccccc1 + hydrogen atom ([H]) | 83.5 |
| Si-H | [SiH2]OCc1ccccc1 + hydrogen atom ([H]) | 92.7 |
| C-C | [CH2]O[SiH3] + phenyl radical ([c]1ccccc1) | 99.6 |
| O-Si | [SiH3] + [O]Cc1ccccc1 | 111.9 |
| C-H | [SiH3]OCc1[c]cccc1 + hydrogen atom ([H]) | 112.6 |
| C-H | [SiH3]OCc1c[c]ccc1 + hydrogen atom ([H]) | 112.7 |
| C-H | [SiH3]OCc1cc[c]cc1 + hydrogen atom ([H]) | 112.8 |

## [SiH3]OCc1ccco1

| bond | radicals formed | enthalpy of homolysis (kcal/mol) |
| --- | --- | --- |
| C-O | [O][SiH3] + [CH2]c1ccco1 | 79.3 |
| C-H | [SiH3]O[CH]c1ccco1 + hydrogen atom ([H]) | 83.4 |
| Si-H | [SiH2]OCc1ccco1 + hydrogen atom ([H]) | 92.6 |
| C-C | [CH2]O[SiH3] + [c]1ccco1 | 108.1 |
| O-Si | [SiH3] + [O]Cc1ccco1 | 112.6 |
| C-H | [SiH3]OCc1cc[c]o1 + hydrogen atom ([H]) | 119.8 |
| C-H | [SiH3]OCc1c[c]co1 + hydrogen atom ([H]) | 119.9 |
| C-H | [SiH3]OCc1[c]cco1 + hydrogen atom ([H]) | 120.1 |